# Tautomers (computed, isolated molecules, 298.15 K, ±0.6 kcal/mol)

tautomer A: tautomer B; ΔH (A to B) (kcal/mol); ΔG (A to B) (kcal/mol)
CC(=O)C=CC=COc1ccccc1: CC(=O)CC=C=COc1ccccc1; 20.9; 20.3
CC(O)=CC=C=COc1ccccc1: CC(=O)CC=C=COc1ccccc1; -4.1; -4.9
C=C(O)CC=C=COc1ccccc1: CC(=O)CC=C=COc1ccccc1; -10.9; -11.5
C=C(O)C=CC=COc1ccccc1: CC(=O)CC=C=COc1ccccc1; 10.3; 9.2